One bond to hydrogen stretched or pressed, calculated positions (Å) and forces (eV/Å, ±0.009). Atoms in the order of the SMILES, hydrogens last

| molecule | bond | relaxed length (Å) | length (Å) | force on H, away from its neighbour (eV/Å) | energy above the relaxed shape (eV) |
| --- | --- | --- | --- | --- | --- |
| COC(=O)/C=N\CS | C7–H14 | 1.086 | 1.194 | -2.652 | 0.158 |

COC(=O)/C=N\CS:

atom x y z Fx Fy Fz
C1 -1.218 -2.523 -0.020 -0.012 0.021 -0.003
O2 -0.109 -1.787 -0.555 0.016 0.007 0.000
C3 -0.078 -0.497 -0.205 -0.002 -0.027 -0.005
O4 -0.908 0.034 0.491 -0.002 0.014 0.010
C5 1.119 0.164 -0.827 -0.014 0.025 0.043
N6 1.635 1.280 -0.511 0.024 0.084 0.062
C7 1.106 2.074 0.588 1.811 1.335 0.758
S8 -0.141 3.254 0.019 0.077 0.013 0.026
H9 -1.090 -3.538 -0.374 0.006 -0.016 -0.001
H10 -1.205 -2.483 1.065 0.001 -0.008 0.003
H11 -2.152 -2.102 -0.382 -0.002 0.004 0.002
H12 1.573 -0.395 -1.638 0.005 -0.008 -0.019
H13 0.684 1.477 1.392 0.080 0.052 0.033
H14 2.004 2.742 1.004 -1.999 -1.489 -0.906
H15 -1.139 2.363 -0.010 0.009 -0.009 -0.001